Conformers (calculated, gas phase, atoms numbered as in the SMILES, hydrogens last, ±0.004 eV):

**C=C[C@@H](CC(C)=O)OC/C=C/CN**

| conformer | shape | relative energy (eV) |
| --- | --- | --- |
| 1 | C1-C2-C3-C4 118°; C2-C3-C4-C5 -177°; C3-C4-C5-C6 -112°; C2-C3-O8-C9 74°; C3-O8-C9-C10 -179° | 0.000 |
| 2 | C1-C2-C3-C4 119°; C2-C3-C4-C5 -179°; C3-C4-C5-C6 -110°; C2-C3-O8-C9 71°; C3-O8-C9-C10 171° | 0.002 |
| 3 | C1-C2-C3-C4 109°; C2-C3-C4-C5 -74°; C3-C4-C5-C6 162°; C2-C3-O8-C9 69°; C3-O8-C9-C10 175° | 0.035 |
| 4 | C1-C2-C3-C4 -105°; C2-C3-C4-C5 -66°; C3-C4-C5-C6 169°; C2-C3-O8-C9 79°; C3-O8-C9-C10 -179° | 0.042 |
| 5 | C1-C2-C3-C4 123°; C2-C3-C4-C5 69°; C3-C4-C5-C6 102°; C2-C3-O8-C9 72°; C3-O8-C9-C10 -173° | 0.055 |

**C=C[C@@H](CC(C)=O)OC/C=C\CN**

| conformer | shape | relative energy (eV) |
| --- | --- | --- |
| 1 | C1-C2-C3-C4 118°; C2-C3-C4-C5 180°; C3-C4-C5-C6 -109°; C2-C3-O8-C9 69°; C3-O8-C9-C10 62°; hydrogen bond N13-H···O7 2.21 Å | 0.000 |
| 2 | C1-C2-C3-C4 116°; C2-C3-C4-C5 178°; C3-C4-C5-C6 48°; C2-C3-O8-C9 72°; C3-O8-C9-C10 77° | 0.050 |
| 3 | C1-C2-C3-C4 9°; C2-C3-C4-C5 -172°; C3-C4-C5-C6 -110°; C2-C3-O8-C9 92°; C3-O8-C9-C10 88° | 0.116 |
| 4 | C1-C2-C3-C4 110°; C2-C3-C4-C5 -75°; C3-C4-C5-C6 162°; C2-C3-O8-C9 71°; C3-O8-C9-C10 176° | 0.121 |
| 5 | C1-C2-C3-C4 123°; C2-C3-C4-C5 66°; C3-C4-C5-C6 99°; C2-C3-O8-C9 69°; C3-O8-C9-C10 175° | 0.127 |

**Cl[C@@H](Br)CCc1ccccc1**

| conformer | shape | relative energy (eV) |
| --- | --- | --- |
| 1 | Cl1-C2-C4-C5 63°; C2-C4-C5-C6 58°; C4-C5-C6-C7 -105° | 0.000 |
| 2 | Cl1-C2-C4-C5 -60°; C2-C4-C5-C6 -177°; C4-C5-C6-C7 90° | 0.045 |
| 3 | Cl1-C2-C4-C5 63°; C2-C4-C5-C6 176°; C4-C5-C6-C7 -92° | 0.047 |
| 4 | Cl1-C2-C4-C5 -72°; C2-C4-C5-C6 66°; C4-C5-C6-C7 68° | 0.131 |
| 5 | Cl1-C2-C4-C5 -50°; C2-C4-C5-C6 -66°; C4-C5-C6-C7 109° | 0.134 |

**C=C(C)/C=N/C(C)=O**

| conformer | shape | relative energy (eV) |
| --- | --- | --- |
| 1 | C1-C2-C4-N5 -179°; C4-N5-C6-C7 -139° | 0.000 |
| 2 | C1-C2-C4-N5 180°; C4-N5-C6-C7 180° | 0.042 |
| 3 | C1-C2-C4-N5 -9°; C4-N5-C6-C7 -140° | 0.157 |
| 4 | C1-C2-C4-N5 0°; C4-N5-C6-C7 -180° | 0.200 |

**C=C/C=C(\N)C(=O)CC#N**

| conformer | shape | relative energy (eV) |
| --- | --- | --- |
| 1 | C1-C2-C3-C4 -175°; C3-C4-N5-H15 168°; C3-C4-C6-O7 -178°; C4-C6-C8-C9 -70° | 0.000 |
| 2 | C1-C2-C3-C4 -177°; C3-C4-N5-H15 31°; C3-C4-C6-O7 -175°; C4-C6-C8-C9 66° | 0.011 |
| 3 | C1-C2-C3-C4 177°; C3-C4-N5-H15 -32°; C3-C4-C6-O7 176°; C4-C6-C8-C9 -177° | 0.023 |
| 4 | C1-C2-C3-C4 -25°; C3-C4-N5-H15 -162°; C3-C4-C6-O7 175°; C4-C6-C8-C9 72° | 0.061 |
| 5 | C1-C2-C3-C4 24°; C3-C4-N5-H15 162°; C3-C4-C6-O7 -172°; C4-C6-C8-C9 64° | 0.073 |

**FC(F)(F)Oc1cnc(C[C@@H]2CCSCS2)c2cnncc12**

| conformer | shape | relative energy (eV) |
| --- | --- | --- |
| 1 | F1-C2-O5-C6 -58°; C2-O5-C6-C7 -84°; N8-C9-C10-C11 74°; C9-C10-C11-C12 -171°; C10 on C11 equatorial | 0.000 |
| 2 | F1-C2-O5-C6 -179°; C2-O5-C6-C7 -2°; N8-C9-C10-C11 74°; C9-C10-C11-C12 -172°; C10 on C11 equatorial | 0.012 |
| 3 | F1-C2-O5-C6 59°; C2-O5-C6-C7 3°; N8-C9-C10-C11 74°; C9-C10-C11-C12 -173°; C10 on C11 equatorial | 0.013 |
| 4 | F1-C2-O5-C6 60°; C2-O5-C6-C7 0°; N8-C9-C10-C11 -106°; C9-C10-C11-C12 -179°; C10 on C11 equatorial | 0.044 |
| 5 | F1-C2-O5-C6 -180°; C2-O5-C6-C7 -2°; N8-C9-C10-C11 69°; C9-C10-C11-C12 -166°; C10 on C11 axial | 0.062 |